Enthalpies of isomers (computed, isolated molecules, 298.15 K)

C14H15F3O (±1.2 kJ/mol):

isomer: ΔH relative to the lowest isomer listed (kJ/mol)
O=C1CC[C@H](Cc2ccccc2)C[C@H]1C(F)(F)F: 5.1
O=C1CC[C@H](Cc2ccccc2)C[C@@H]1C(F)(F)F: 0.0

C4H6O3Si (±1.5 kJ/mol):

CC(=O)C(=O)C(=O)[SiH3]: 174.7
O=C=C([SiH3])CC(=O)O: 70.1
O=C1C[C@H]([SiH3])C(=O)O1: 0.0

C12H11F3O2 (±1.1 kJ/mol):

COc1ccc([C@H](C=O)/C=C\C(F)(F)F)cc1: 8.5
COc1ccc([C@H](C=O)/C=C/C(F)(F)F)cc1: 0.0

C11H8ClFO (±1 kJ/mol):

C=C/C=C(/F)C(=O)c1ccc(Cl)cc1: 7.0
C=C/C=C(\F)C(=O)c1ccc(Cl)cc1: 0.0

C14H20N2O3S2 (±1.3 kJ/mol):

C#C[C@H]1CCC[C@@](C#N)(S[C@H]2CCOC2)[C@@](NO)(OC)S1: 12.6
C#C[C@H]1CCC[C@](C#N)(S[C@H]2CCOC2)[C@@](NO)(OC)S1: 4.5
C#C[C@H]1CCC[C@](C#N)(S[C@@H]2CCOC2)[C@](NO)(OC)S1: 4.4
C#C[C@H]1CCC[C@@](C#N)(S[C@H]2CCOC2)[C@](NO)(OC)S1: 0.0

C17H32O2S (±1.3 kJ/mol):

CCO[C@H]1[C@H](CCO)CC[C@H]1[C@H](C)[C@@H]1CCCSCC1: 8.1
CCO[C@H]1[C@H](CCO)CC[C@@H]1[C@H](C)[C@H]1CCCSCC1: 7.6
CCO[C@H]1[C@H](CCO)CC[C@H]1[C@@H](C)[C@H]1CCCSCC1: 0.1
CCO[C@H]1[C@H](CCO)CC[C@H]1[C@H](C)[C@H]1CCCSCC1: 0.0

C9H18O3 (±2 kJ/mol):

COC(CCCO)(OC)C1CC1: 224.4
C=CCCC(CCO)(OC)OC: 199.0
COC(CC(C)=O)(OC)C(C)C: 117.7
COCCOC(=O)CC(C)(C)C: 61.3
CCC[C@H](C)OC(=O)CCOC: 57.4
C[C@H](CC(C)(C)C)OC(=O)CO: 6.7
CC(C)C[C@H](C)OC(=O)CCO: 6.0
C[C@H](CO)OC(=O)CC(C)(C)C: 0.0

C9H12O3 (±2 kJ/mol):

CC#C[C@H](O)/C=C/C(=O)COC: 208.4
C#CC[C@H](O)/C=C/C(=O)COC: 205.5
C#CCCC(=O)C[C@H](O)[C@H]1CO1: 197.4
C#CC[C@H](O)CC(=O)C[C@@H]1CO1: 195.8
CC#CCC(=O)C[C@H](O)[C@H]1CO1: 186.7
O=C(/C=C/[C@H](O)C1CC1)[C@H]1CO1: 184.4
C#C[C@H](O)CC(=O)CCC(C)=O: 80.1
C#CC[C@H](O)CC(=O)CC(C)=O: 74.6
C#CCCC(=O)C[C@H](O)C(C)=O: 74.3
CC(=O)[C@H](O)/C=C/C(=O)C1CC1: 42.0
OCC/C=C(\O)Cc1ccco1: 19.6
OCCC/C(O)=C/c1ccco1: 0.0